Calculated geometry and vibrations (isolated molecules, Å, at the energy minimum)

N[C@@H]1CNCC[C@H](O)S[C@@H]1Br, C6H13BrN2OS

Vibrational wavenumbers, cm⁻¹: 51, 98, 126, 164, 173, 214, 231, 239, 273, 301, 353, 359, 392, 410, 438, 493, 528, 641, 684, 686, 742, 770, 817, 872, 890, 912, 970, 992, 1052, 1074, 1085, 1124, 1130, 1156, 1193, 1206, 1223, 1270, 1281, 1307, 1319, 1339, 1357, 1375, 1391, 1412, 1419, 1427, 1477, 1478, 1495, 1504, 1645, 2970, 2991, 3013, 3039, 3043, 3073, 3080, 3084, 3101, 3490, 3581, 3602, 3810
Zero-point energy: 126.4 kcal/mol
Entropy at 298.15 K (vibrations below 60 cm^-1 counted as 60): 452.6 J/(mol K)
Rotational constants (GHz): 1.063, 0.476, 0.358

24
N[C@@H]1CNCC[C@H](O)S[C@@H]1Br C6H13BrN2OS
C -1.279 0.651 0.803
H -2.015 -1.231 0.987
H -0.258 2.061 2.022
H -2.140 0.893 1.428
H 0.315 -0.777 2.284
H -1.913 -0.290 -1.505
H -0.301 -1.646 -2.687
H 0.948 2.015 -0.100
N -1.294 -0.767 0.461
C 1.175 1.290 0.681
C -0.039 1.077 1.597
C -0.095 -1.425 -1.637
C -1.415 -1.099 -0.953
H 0.353 -2.313 -1.191
S 1.886 -0.187 -0.068
H -2.055 -1.976 -1.045
Br 2.603 2.125 1.731
O 1.830 -0.570 -2.673
H 2.590 0.007 -2.558
C 0.925 -0.303 -1.625
H -1.362 1.258 -0.104
H 0.436 0.668 -1.764
H 0.956 0.396 3.236
N 0.149 0.142 2.680

c1ccc(N[C@@H]2CCCN2)cc1, C10H14N2

Vibrational wavenumbers, cm⁻¹: 46, 80, 86, 139, 227, 255, 310, 359, 417, 469, 515, 537, 576, 622, 626, 637, 705, 761, 799, 831, 870, 885, 888, 898, 933, 949, 970, 976, 990, 1011, 1037, 1048, 1093, 1106, 1133, 1154, 1171, 1201, 1208, 1220, 1260, 1276, 1310, 1331, 1344, 1354, 1358, 1377, 1394, 1449, 1454, 1487, 1498, 1513, 1535, 1541, 1632, 1657, 2993, 3001, 3044, 3067, 3090, 3124, 3130, 3169, 3181, 3190, 3203, 3211, 3589, 3606
Zero-point energy: 143.1 kcal/mol
Entropy at 298.15 K (vibrations below 60 cm^-1 counted as 60): 420.3 J/(mol K)
Rotational constants (GHz): 2.818, 0.469, 0.436

26
c1ccc(N[C@@H]2CCCN2)cc1 C10H14N2
H 0.348 1.095 2.775
H -1.867 -3.905 -2.639
H -1.373 1.159 0.088
H 2.274 3.081 1.506
C 0.056 -1.527 -1.153
C -2.609 -2.172 -1.595
H 2.622 0.514 0.826
H -3.066 -0.387 -0.501
C 0.673 1.050 0.060
H -3.650 -2.414 -1.759
H 2.078 1.266 3.106
C 1.315 1.338 2.335
C -2.284 -1.027 -0.889
N -0.655 0.454 0.084
H 1.104 0.947 -0.942
C -1.611 -3.010 -2.090
H 0.830 3.067 -0.315
H 0.730 3.447 2.288
H 0.505 -3.312 -2.239
C -0.944 -0.683 -0.655
N 0.535 2.457 0.430
C -0.284 -2.676 -1.863
C 1.576 0.435 1.133
H 1.339 -0.611 1.310
H 1.099 -1.299 -0.984
C 1.259 2.712 1.685